Conformers of C=C[C@H](OC/C=C\CC#N)P(C)C, computed (isolated molecules, atoms numbered as in the SMILES, hydrogens last, from a machine-learned potential, ±0.4 kJ/mol):

conformer: shape, ΔE (kJ/mol)
1: C1-C2-C3-O4 16°; C2-C3-O4-C5 73°; C3-O4-C5-C6 68°; O4-C5-C6-C7 -107°; C6-C7-C8-C9 116°, 0.0
2: C1-C2-C3-O4 11°; C2-C3-O4-C5 83°; C3-O4-C5-C6 -169°; O4-C5-C6-C7 15°; C6-C7-C8-C9 117°, 2.7
3: C1-C2-C3-O4 13°; C2-C3-O4-C5 82°; C3-O4-C5-C6 -168°; O4-C5-C6-C7 -105°; C6-C7-C8-C9 -111°, 5.5
4: C1-C2-C3-O4 -139°; C2-C3-O4-C5 157°; C3-O4-C5-C6 -70°; O4-C5-C6-C7 -36°; C6-C7-C8-C9 -143°, 8.0
5: C1-C2-C3-O4 -132°; C2-C3-O4-C5 70°; C3-O4-C5-C6 -88°; O4-C5-C6-C7 -43°; C6-C7-C8-C9 112°, 9.0